# Reaction enthalpies from bond strengths (computed, gas phase, 298.15 K, bond dissociation enthalpies in kcal/mol, from a machine-learned potential, ±0.5 kcal/mol)

Nc1ccc(CC(N)O)cc1 + [H][H] -> Cc1ccc(N)cc1 + NCO: ΔH -3.4 kcal/mol
  broken: C-C in Nc1ccc(CC(N)O)cc1 75.4, H-H in [H][H] 104.1
  formed: C-H in Cc1ccc(N)cc1 88.3, C-H in NCO 94.6

CC(=O)CC=CC=Nc1ccc(N)cc1 + Br -> CC(=O)CBr + C=CC=Nc1ccc(N)cc1: ΔH 9.1 kcal/mol
  broken: C-C in CC(=O)CC=CC=Nc1ccc(N)cc1 96.9, Br-H in Br 87.2
  formed: C-Br in CC(=O)CBr 62.5, C-H in C=CC=Nc1ccc(N)cc1 112.5

CCOC1COSC1 + CCl -> C + ClCCOC1COSC1: ΔH -3.0 kcal/mol
  broken: H-C in CCOC1COSC1 102.7, C-Cl in CCl 83.6
  formed: H-C in C 104.7, C-Cl in ClCCOC1COSC1 84.6

O=CCNC(=O)CN[N+](=O)[O-] + N -> N[N+](=O)[O-] + NCC(=O)NCC=O: ΔH 4.6 kcal/mol
  broken: N-N in O=CCNC(=O)CN[N+](=O)[O-] 48.8, N-H in N 107.2
  formed: N-N in N[N+](=O)[O-] 51.5, N-H in NCC(=O)NCC=O 99.9